# Conformers (calculated, isolated molecules, atoms numbered as in the SMILES, hydrogens last, machine-learned potential, ±0.4 kJ/mol)

## CS(=O)(=O)[C@@H]1CCC[C@@H](Cc2ccccc2)N1

{"conformer": "1", "shape": "C1-S2-C5-C6 179°; C8-C9-C10-C11 -180°; C9-C10-C11-C12 70°; S2 on C5 axial; C10 on C9 equatorial", "delta_e_kj_per_mol": 0.0}
{"conformer": "2", "shape": "C1-S2-C5-C6 -76°; C8-C9-C10-C11 180°; C9-C10-C11-C12 71°; S2 on C5 axial; C10 on C9 equatorial", "delta_e_kj_per_mol": 4.5}
{"conformer": "3", "shape": "C1-S2-C5-C6 60°; C8-C9-C10-C11 -176°; C9-C10-C11-C12 84°; S2 on C5 equatorial; C10 on C9 axial", "delta_e_kj_per_mol": 4.7}
{"conformer": "4", "shape": "C1-S2-C5-C6 -75°; C8-C9-C10-C11 -65°; C9-C10-C11-C12 106°; S2 on C5 axial; C10 on C9 equatorial", "delta_e_kj_per_mol": 6.5}

## CS(=O)(=O)[C@@H]1CCC[C@H](Cc2ccccc2)N1

{"conformer": "1", "shape": "C1-S2-C5-C6 60°; C8-C9-C10-C11 178°; C9-C10-C11-C12 99°; S2 on C5 equatorial; C10 on C9 equatorial", "delta_e_kj_per_mol": 0.0}
{"conformer": "2", "shape": "C1-S2-C5-C6 59°; C8-C9-C10-C11 -57°; C9-C10-C11-C12 95°; S2 on C5 equatorial; C10 on C9 equatorial", "delta_e_kj_per_mol": 5.4}
{"conformer": "3", "shape": "C1-S2-C5-C6 -76°; C8-C9-C10-C11 177°; C9-C10-C11-C12 97°; S2 on C5 equatorial; C10 on C9 equatorial", "delta_e_kj_per_mol": 11.6}
{"conformer": "4", "shape": "C1-S2-C5-C6 -75°; C8-C9-C10-C11 66°; C9-C10-C11-C12 -101°; S2 on C5 equatorial; C10 on C9 equatorial", "delta_e_kj_per_mol": 15.5}
{"conformer": "5", "shape": "C1-S2-C5-C6 172°; C8-C9-C10-C11 66°; C9-C10-C11-C12 77°; S2 on C5 equatorial; C10 on C9 equatorial", "delta_e_kj_per_mol": 21.3}